Electron affinities of radicals (computed, gas phase, 298.15 K, ±0.02 eV)

| radical | anion | electron affinity (eV) |
| --- | --- | --- |
| [O]CCc1cc[nH]n1 | [O-]CCc1cc[nH]n1 | 1.959 |
| OCCC1=N[N]C=C1 | OCCc1cc[n-]n1 | 3.204 |